Calculated electron affinities of radicals (isolated molecules, 298.15 K, ±2 kJ/mol):

{"radical": "N#C[C]1NCCCS1", "anion": "N#C[C-]1NCCCS1", "electron_affinity_kj_per_mol": 142}
{"radical": "N#C[CH]Nc1cccc(-c2ccccc2)c1", "anion": "N#C[CH-]Nc1cccc(-c2ccccc2)c1", "electron_affinity_kj_per_mol": 146}
{"radical": "C=C(C)C1CC[C](C=O)C1", "anion": "C=C(C)C1CC[C-](C=O)C1", "electron_affinity_kj_per_mol": 153}
{"radical": "[CH2]C(=O)Nc1cc(OC)[nH]n1", "anion": "[CH2-]C(=O)Nc1cc(OC)[nH]n1", "electron_affinity_kj_per_mol": 170}
{"radical": "N#CC[N]c1cccc(-c2ccccc2)c1", "anion": "N#CC[N-]c1cccc(-c2ccccc2)c1", "electron_affinity_kj_per_mol": 227}
{"radical": "COc1cc([N]C(C)=O)n[nH]1", "anion": "COc1cc([N-]C(C)=O)n[nH]1", "electron_affinity_kj_per_mol": 241}
{"radical": "COC1=CC(NC(C)=O)=N[N]1", "anion": "COc1cc(NC(C)=O)n[n-]1", "electron_affinity_kj_per_mol": 255}
{"radical": "[CH2]S(=O)(=O)c1ccc(C(F)(F)F)cn1", "anion": "[CH2-]S(=O)(=O)c1ccc(C(F)(F)F)cn1", "electron_affinity_kj_per_mol": 262}